Enthalpies of isomers, calculated (isolated molecules, 298.15 K)

C6H12NO2P (±0.5 kcal/mol)

isomer	relative enthalpy (kcal/mol)
COC[C@@](O)(C#N)P(C)C	12.0
CP(C)[C@@](O)(C#N)CCO	0.0

C9H13NO2Si (±0.2 kcal/mol)

isomer	relative enthalpy (kcal/mol)
C#C[C@@H]1C(=O)NC(=O)[C@@H]1[Si](C)(C)C	1.2
C#C[C@@H]1C(=O)NC(=O)[C@H]1[Si](C)(C)C	0.0

C13H24N3O4P (±0.9 kcal/mol)

isomer	relative enthalpy (kcal/mol)
CO/N=C(/OCCN)[C@@H]1[C@@H]2[C@H](C[C@H]1[N+](=O)[O-])C[C@H]2P(C)C	80.3
COC(=O)[C@@H]1C[C@@]2(/C=N/OP(C)C)CNC[C@H](OC)[C@@H]2N1	0.0

C12H21BF3NO4 (±0.3 kcal/mol)

isomer	relative enthalpy (kcal/mol)
CN(COC(F)(F)F)[C@@H]1CCC[C@@H]2COCC[C@@]21B(O)O	7.2
CN(COC(F)(F)F)[C@@H]1CCC[C@H]2COCC[C@@]21B(O)O	4.4
CN(COC(F)(F)F)[C@@H]1CCC[C@@H]2COCC[C@]21B(O)O	0.1
CN(COC(F)(F)F)[C@@H]1CCC[C@H]2COCC[C@]21B(O)O	0.0

C10H13NO (±0.5 kcal/mol)

isomer	relative enthalpy (kcal/mol)
C=CC[C@@H](C=C)O/C=C\CC#N	47.3
CC(=O)C[C@@H]1C=CCC[C@@H]1C#N	0.6
CC(C)(CC=O)c1cccnc1	0.0

C5H5NO2 (±0.18 kcal/mol)

isomer	relative enthalpy (kcal/mol)
CC(=O)O/C=C/C#N	0.3
CC(=O)O/C=C\C#N	0.0

C8H16FN3S2 (±0.2 kcal/mol)

isomer	relative enthalpy (kcal/mol)
NN[C@@H]1C[C@@H]2CSCS[C@H]2N[C@H](F)C1	2.3
NN[C@@H]1C[C@H]2CSCS[C@@H]2N[C@@H](F)C1	1.0
NN[C@@H]1C[C@H]2CSCS[C@H]2N[C@@H](F)C1	0.2
NN[C@@H]1C[C@@H]2CSCS[C@@H]2N[C@@H](F)C1	0.0

C3H8O4S (±0.4 kcal/mol)

isomer	relative enthalpy (kcal/mol)
COCCS(=O)(=O)O	11.0
C[C@@H](O)OS(C)(=O)=O	0.0